Calculated bonds broken and formed (gas phase, 298.15 K, bond dissociation enthalpies in kcal/mol, machine-learned potential, ±0.5 kcal/mol)

Cc1ccc(C2CCC2N)cc1 + BrBr → NBr + Cc1ccc(C2CCC2Br)cc1; broken N-C in Cc1ccc(C2CCC2N)cc1 89.6, Br-Br in BrBr 46.0; formed N-Br in NBr 52.1, C-Br in Cc1ccc(C2CCC2Br)cc1 73.8; ΔH 135.6 - 125.9 = 9.7 kcal/mol

ClCC1CCC1 + Br → ClCC1CCC1Br + [H][H]; broken C-H in ClCC1CCC1 100.3, Br-H in Br 87.2; formed C-Br in ClCC1CCC1Br 73.4, H-H in [H][H] 104.1; ΔH 187.5 - 177.5 = 10.0 kcal/mol